Conformers (computed, isolated molecules, atoms numbered as in the SMILES, hydrogens last, from a machine-learned potential, ±0.4 kJ/mol)

C#CC/C=C/CCO

conformer	shape	energy above the lowest (kJ/mol)
1	C2-C3-C4-C5 -4°; C4-C5-C6-C7 -110°; C5-C6-C7-O8 63°; C6-C7-O8-H18 -50°	0.00
2	C2-C3-C4-C5 122°; C4-C5-C6-C7 105°; C5-C6-C7-O8 -64°; C6-C7-O8-H18 50°	1.68
3	C2-C3-C4-C5 122°; C4-C5-C6-C7 -108°; C5-C6-C7-O8 64°; C6-C7-O8-H18 -49°	3.12
4	C2-C3-C4-C5 -2°; C4-C5-C6-C7 -118°; C5-C6-C7-O8 -177°; C6-C7-O8-H18 -180°	5.94
5	C2-C3-C4-C5 1°; C4-C5-C6-C7 116°; C5-C6-C7-O8 180°; C6-C7-O8-H18 -62°	6.36

C#CC/C=C\CCO

conformer	shape	energy above the lowest (kJ/mol)
1	C2-C3-C4-C5 115°; C4-C5-C6-C7 -93°; C5-C6-C7-O8 68°; C6-C7-O8-H18 -60°	0.00
2	C2-C3-C4-C5 -115°; C4-C5-C6-C7 -99°; C5-C6-C7-O8 62°; C6-C7-O8-H18 -58°	2.37
3	C2-C3-C4-C5 -109°; C4-C5-C6-C7 78°; C5-C6-C7-O8 58°; C6-C7-O8-H18 -69°	7.37
4	C2-C3-C4-C5 -121°; C4-C5-C6-C7 105°; C5-C6-C7-O8 176°; C6-C7-O8-H18 178°	8.28

C=CN1CCO[C@@H](C#N)C1

conformer	shape	energy above the lowest (kJ/mol)
1	C1-C2-N3-C4 -8°	0.00
2	C1-C2-N3-C4 142°	0.29
3	C1-C2-N3-C4 9°	2.10
4	C1-C2-N3-C4 -142°	2.19
5	C1-C2-N3-C4 -11°	25.30

OC(=S)CC1CCC1

conformer	shape	energy above the lowest (kJ/mol)
1	H9-O1-C2-S3 0°; O1-C2-C4-C5 -71°; C2-C4-C5-C6 -66°	0.00
2	H9-O1-C2-S3 0°; O1-C2-C4-C5 71°; C2-C4-C5-C6 72°	2.97
3	H9-O1-C2-S3 0°; O1-C2-C4-C5 88°; C2-C4-C5-C6 61°	4.47
4	H9-O1-C2-S3 1°; O1-C2-C4-C5 83°; C2-C4-C5-C6 -53°	8.74
5	H9-O1-C2-S3 177°; O1-C2-C4-C5 65°; C2-C4-C5-C6 -73°	24.47

NN[C@@]1(N)CNC[C@@H]1Br

conformer	shape	energy above the lowest (kJ/mol)
1	H10-N1-N2-C3 -89°; N1-N2-C3-N4 -49°; N2-C3-N4-H13 161°; hydrogen bond N1-H···N4 2.28 Å	0.00
2	H10-N1-N2-C3 73°; N1-N2-C3-N4 -61°; N2-C3-N4-H13 157°	5.41
3	H10-N1-N2-C3 82°; N1-N2-C3-N4 42°; N2-C3-N4-H13 158°	9.12
4	H10-N1-N2-C3 86°; N1-N2-C3-N4 58°; N2-C3-N4-H13 49°	10.47
5	H10-N1-N2-C3 155°; N1-N2-C3-N4 56°; N2-C3-N4-H13 52°	14.61

CC(=O)CC[C@@](N)(C#N)S(C)(=O)=O

conformer	shape	energy above the lowest (kJ/mol)
1	C1-C2-C4-C5 -163°; C2-C4-C5-C6 83°; C4-C5-C6-N7 -53°; C5-C6-N7-H21 -179°; C5-C6-S10-C11 -172°	0.00
2	C1-C2-C4-C5 160°; C2-C4-C5-C6 -95°; C4-C5-C6-N7 -174°; C5-C6-N7-H21 -173°; C5-C6-S10-C11 60°	3.48
3	C1-C2-C4-C5 -179°; C2-C4-C5-C6 -83°; C4-C5-C6-N7 49°; C5-C6-N7-H21 49°; C5-C6-S10-C11 -165°	3.72
4	C1-C2-C4-C5 -166°; C2-C4-C5-C6 83°; C4-C5-C6-N7 -52°; C5-C6-N7-H21 -170°; C5-C6-S10-C11 60°; hydrogen bond N7-H···O3 2.28 Å	4.41
5	C1-C2-C4-C5 174°; C2-C4-C5-C6 172°; C4-C5-C6-N7 45°; C5-C6-N7-H21 -64°; C5-C6-S10-C11 -65°	6.97